# Reaction enthalpies from bond strengths (calculated, gas phase, 298.15 K, bond dissociation enthalpies in kJ/mol, ±2 kJ/mol)

N#CC1CN(C=O)CCO1 + water, O -> formic acid, O=CO + N#CC1CNCCO1; broken C-N in N#CC1CN(C=O)CCO1 392, O-H in water, O 496; formed C-O in formic acid, O=CO 457, N-H in N#CC1CNCCO1 405; ΔH 888 - 862 = 26 kJ/mol

C=CCC#CCCO + chloromethane, CCl -> propene, C=CC + OCCC#CCCl; broken C-C in C=CCC#CCCO 374, C-Cl in chloromethane, CCl 350; formed C-C in propene, C=CC 423, C-Cl in OCCC#CCCl 294; ΔH 724 - 717 = 7 kJ/mol